Geometry (calculated, isolated molecules, Å, at the energy minimum):

29
C7H13BrFN7
H 1.1673 1.7988 2.1422
N -4.1064 -1.3035 -1.9878
H -2.2951 -1.4147 -3.1133
N 2.2001 -1.0150 0.5872
H -1.4000 1.8090 -1.4369
H 2.8453 0.9859 0.7392
N -4.4362 -0.4693 -0.9718
H -0.6854 0.5446 -2.4544
N -2.4730 0.0500 -1.5677
C 1.9137 0.4059 0.7214
N -3.4671 0.3447 -0.7105
F 1.8754 0.1890 3.0912
C 1.0623 0.8622 -0.4610
H -0.7596 0.6827 2.9510
H 3.2139 -2.1107 -0.7175
H 1.5539 0.5222 -1.3726
H 2.4255 -1.4025 1.4954
C 1.1801 0.7134 2.0175
H 4.1759 -1.1099 0.1469
Br -0.4454 -1.6977 2.3929
C -2.8854 -0.9660 -2.3356
H 0.9985 1.9530 -0.4839
C -0.3375 0.2786 -0.3528
N -0.9305 0.7311 0.9019
C -0.2786 0.2842 2.0650
N 3.2831 -1.1799 -0.3317
H -0.2654 -0.8160 -0.3772
C -1.1971 0.7420 -1.5144
H -1.9323 0.5879 0.9377
SMILES: NN[C@H]1C[C@H](Cn2cnnn2)N[C@@H](Br)[C@H]1F

33
C8H15ClFN3O5
C -0.0260 1.5472 -2.1024
O -0.2248 -2.5562 -1.0448
N -0.9347 -2.7230 2.7475
O 0.0450 -0.8470 0.8816
H -1.6072 -3.4354 2.5004
C 0.4509 -0.3714 -0.3473
H -3.1443 0.2083 1.0708
F -2.3013 2.1231 -0.5238
H 2.2525 2.2298 -0.3781
H 2.3461 -1.2578 -0.0609
H 3.5907 0.5425 0.8339
H 1.5166 2.2854 -3.0431
O 0.5818 -1.2328 -2.5543
H -0.6996 2.3970 -2.2134
C -0.2852 0.9375 -0.7299
H 0.0918 1.6520 0.0068
O 2.1999 2.0513 0.5676
H -1.1484 -0.7923 3.1323
H 2.3449 0.0306 -1.2669
H -0.2190 0.8316 -2.8958
C -2.0708 0.3183 0.9377
C -1.7795 0.8570 -0.4415
N 0.2254 -1.4887 -1.4155
H -1.7605 -1.7676 0.4703
C 1.9749 -0.2554 -0.2861
O 1.3299 1.9950 -2.1492
C -1.3771 -1.0054 1.1461
C 2.5077 0.6862 0.7834
N -1.5363 -1.4601 2.4791
H -1.6920 1.0482 1.6565
H -0.1168 -2.8466 2.1598
Cl -2.6272 -0.1250 -1.6755
H 2.0927 0.4239 1.7546
SMILES: NN[C@H]1C[C@](F)(Cl)[C@H](CO)[C@](CCO)([N+](=O)[O-])O1

33
C8H15ClFN3O5
H -0.1943 1.5447 -2.8420
C 1.4059 -1.7953 1.9705
H 0.0609 1.8246 0.7794
H 2.2374 -1.6134 1.2904
H 1.0959 -1.1202 -3.6801
C -1.8563 1.3446 1.5450
C -1.1674 1.4687 -0.9180
Cl -1.2374 3.2563 -1.0958
F -2.4378 1.0124 -1.1443
N 1.6786 -1.2159 -2.8609
O 0.6764 -2.9515 1.5910
H 1.5809 1.5713 -1.0801
O -1.9158 2.6926 1.9717
H 0.9336 0.2514 2.3720
C 1.1297 0.6389 -1.4293
O -2.0333 -1.4509 0.8018
C -0.7355 1.1254 0.5158
N 2.0097 0.0917 -2.4027
H -1.6505 0.7668 2.4388
H 1.2907 -3.6356 1.3236
C 0.4432 -0.6273 1.9499
H -2.2024 3.2349 1.2337
H 1.1488 -1.7090 -2.1486
C -0.2539 0.8838 -1.9819
O -0.8285 -1.9630 -0.9228
H -0.6872 -0.0641 -2.2934
C -0.0286 -0.2437 0.5475
H -0.4159 -0.8720 2.5696
O 1.0657 -0.2699 -0.2924
H -2.8090 1.0037 1.1463
H 1.7995 -1.9012 2.9847
H 2.9481 0.0532 -2.0320
N -1.0512 -1.3320 0.0924
SMILES: NN[C@H]1C[C@](F)(Cl)[C@@H](CO)[C@@](CCO)([N+](=O)[O-])O1

33
C8H15ClFN3O5
N 0.9952 1.4464 -2.6983
O -1.8766 2.1373 -0.0963
C 0.0911 -0.7148 -2.1069
O -0.4700 -2.9819 1.8615
C -0.3112 0.4476 0.5186
Cl -0.7515 -3.1704 -1.3700
C 0.0767 0.7777 -1.8520
O -2.5783 0.5565 1.2061
H -0.9154 1.1966 -2.0159
H 1.1052 -1.1012 -2.0044
H -0.3962 -3.6149 1.1433
H 0.7730 3.1087 -1.5903
H -0.2701 -0.9223 -3.1118
C -0.4087 -1.0803 0.3335
H 2.0983 0.9918 2.9701
C 1.7653 0.5492 2.0279
H 0.6280 -1.3992 0.4447
F -2.0974 -1.0047 -1.3213
H -2.1737 -2.1690 0.9806
H 2.3326 1.0085 1.2226
H -0.2961 0.4243 2.6692
H -1.4090 -1.2579 2.2583
H 0.1695 1.9512 1.9360
O 2.0822 -0.8306 1.9798
C -1.2079 -1.8675 1.3868
H 1.9349 1.1076 -2.5402
O 0.4457 1.0415 -0.4685
N -1.7284 1.1009 0.5230
C 0.2854 0.8678 1.8618
H 1.5816 -1.3045 2.6498
N 1.0169 2.8624 -2.5439
C -0.8000 -1.4004 -1.0978
H 0.3089 3.2434 -3.1559
SMILES: NN[C@H]1C[C@@](F)(Cl)[C@H](CO)[C@](CCO)([N+](=O)[O-])O1